## Calculated reaction enthalpies from bond strengths (isolated molecules, 298.15 K, bond dissociation enthalpies in kJ/mol, from a machine-learned potential, ±2 kJ/mol)

NC(CO)C(=O)OCCc1ccccc1 + hydrogen chloride, Cl → NC(Cl)C(=O)OCCc1ccccc1 + methanol, CO
Broken: C-C in NC(CO)C(=O)OCCc1ccccc1 292.9, Cl-H in hydrogen chloride, Cl 431.1
Formed: C-Cl in NC(Cl)C(=O)OCCc1ccccc1 280.7, C-H in methanol, CO 401.6
ΔH = 724.0 - 682.3 = 41.7 kJ/mol

C#Cc1cccnc1C=C + hydrogen fluoride, F → C=CF + 3-ethynylpyridine, C#Cc1cccnc1
Broken: C-C in C#Cc1cccnc1C=C 474.6, F-H in hydrogen fluoride, F 570.3
Formed: C-F in C=CF 519.4, C-H in 3-ethynylpyridine, C#Cc1cccnc1 452.8
ΔH = 1044.9 - 972.2 = 72.7 kJ/mol

CN(C)CC=CCCl + methane, C → CC=CCCl + trimethylamine, CN(C)C
Broken: C-C in CN(C)CC=CCCl 393.1, C-H in methane, C 438.0
Formed: C-C in CC=CCCl 429.0, C-H in trimethylamine, CN(C)C 386.8
ΔH = 831.1 - 815.8 = 15.3 kJ/mol

CCCCCCC#N + chloromethane, CCl → CCCCC#N + CCCCl
Broken: C-C in CCCCCCC#N 374.1, C-Cl in chloromethane, CCl 349.7
Formed: C-C in CCCCC#N 376.4, C-Cl in CCCCl 356.2
ΔH = 723.8 - 732.6 = -8.8 kJ/mol

glycerol, OCC(O)CO + hydrogen sulfide, S → OCC(O)C(O)S + hydrogen, [H][H]
Broken: C-H in glycerol, OCC(O)CO 391.8, S-H in hydrogen sulfide, S 380.5
Formed: C-S in OCC(O)C(O)S 299.2, H-H in hydrogen, [H][H] 435.4
ΔH = 772.3 - 734.6 = 37.7 kJ/mol

c1ccc(-c2cccnn2)cc1 + water, O → phenol, Oc1ccccc1 + c1ccnnc1
Broken: C-C in c1ccc(-c2cccnn2)cc1 482.6, O-H in water, O 496.4
Formed: C-O in phenol, Oc1ccccc1 465.9, C-H in c1ccnnc1 454.9
ΔH = 979.0 - 920.8 = 58.2 kJ/mol